**Bonds broken and formed (calculated, isolated molecules, 298.15 K, bond dissociation enthalpies in kJ/mol, machine-learned potential, ±2 kJ/mol)**

CCOC(=O)C(N)CN + OO -> NO + CCOC(=O)C(N)CO
Broken: N-C in CCOC(=O)C(N)CN 365.8, O-O in OO 209.5
Formed: N-O in NO 265.9, C-O in CCOC(=O)C(N)CO 406.2
ΔH = 575.3 - 672.1 = -96.8 kJ/mol